Computed bonds broken and formed (gas phase, 298.15 K, bond dissociation enthalpies in kJ/mol, ±2 kJ/mol):

CC(=O)NCSCO + methane, C → N-methylacetamide, CNC(C)=O + CSCO: ΔH 34.9 kJ/mol
  broken: N-C in CC(=O)NCSCO 388.1, C-H in methane, C 438.0
  formed: N-C in N-methylacetamide, CNC(C)=O 394.4, C-H in CSCO 396.8

CC(=O)OCSCC=O + hydrogen, [H][H] → methane, C + O=CCSCOC=O: ΔH -19.5 kJ/mol
  broken: C-C in CC(=O)OCSCC=O 399.6, H-H in hydrogen, [H][H] 435.4
  formed: C-H in methane, C 438.0, C-H in O=CCSCOC=O 416.5